# Conformers, computed (isolated molecules, atoms numbered as in the SMILES, hydrogens last, ±0.1 kcal/mol)

## C=C(C)C(=N)CN

conformer: shape | ΔE (kcal/mol)
- 1: C1-C2-C4-N5 176°; C2-C4-C6-N7 -174°; C4-C6-N7-H16 -157°; hydrogen bond N5-H···N7 2.16 Å | 0.00
- 2: C1-C2-C4-N5 180°; C2-C4-C6-N7 180°; C4-C6-N7-H16 -56° | 1.00
- 3: C1-C2-C4-N5 -172°; C2-C4-C6-N7 71°; C4-C6-N7-H16 60° | 2.10
- 4: C1-C2-C4-N5 41°; C2-C4-C6-N7 174°; C4-C6-N7-H16 50° | 2.68
- 5: C1-C2-C4-N5 -30°; C2-C4-C6-N7 -172°; C4-C6-N7-H16 -161°; hydrogen bond N5-H···N7 2.18 Å | 3.14

## FC(F)c1ccc(C#C[C@@H]2NCC[C@H](C(F)(F)F)O2)cc1

- 1: F1-C2-C4-C5 150°; C13-C14-C15-F16 60°; C9 on C10 equatorial; C15 on C14 equatorial | 0.00
- 2: F1-C2-C4-C5 149°; C13-C14-C15-F16 -62° | 5.66
- 3: F1-C2-C4-C5 33°; C13-C14-C15-F16 -176° | 5.77
- 4: F1-C2-C4-C5 -41°; C13-C14-C15-F16 63° | 5.81
- 5: F1-C2-C4-C5 -151°; C13-C14-C15-F16 177° | 6.44

## N#Cc1cnc(Oc2nnno2)cc1NNCCCc1nccs1

- 1: N5-C6-O7-C8 161°; C6-O7-C8-N9 -24°; C13-C14-N15-N16 -15°; C14-N15-N16-C17 -91°; N15-N16-C17-C18 170° | 0.00
- 2: N5-C6-O7-C8 137°; C6-O7-C8-N9 -6°; C13-C14-N15-N16 -11°; C14-N15-N16-C17 -113°; N15-N16-C17-C18 -113°; hydrogen bond N15-H···N21 2.02 Å | 1.15
- 3: N5-C6-O7-C8 54°; C6-O7-C8-N9 26°; C13-C14-N15-N16 9°; C14-N15-N16-C17 -124°; N15-N16-C17-C18 -69°; hydrogen bond N15-H···N21 1.92 Å | 1.98
- 4: N5-C6-O7-C8 133°; C6-O7-C8-N9 -16°; C13-C14-N15-N16 -16°; C14-N15-N16-C17 127°; N15-N16-C17-C18 -50°; hydrogen bond N16-H···N21 2.23 Å | 2.63
- 5: N5-C6-O7-C8 54°; C6-O7-C8-N9 25°; C13-C14-N15-N16 4°; C14-N15-N16-C17 69°; N15-N16-C17-C18 78° | 3.16

## CN(C)[C@@H]1OCC[C@H]1N

- 1: C1-N2-C4-O5 60°; C7-C8-N9-H22 -69° | 0.00
- 2: C1-N2-C4-O5 54°; C7-C8-N9-H22 -72° | 0.05
- 3: C1-N2-C4-O5 55°; C7-C8-N9-H22 58° | 0.17
- 4: C1-N2-C4-O5 61°; C7-C8-N9-H22 175° | 0.97
- 5: C1-N2-C4-O5 -65°; C7-C8-N9-H22 -63° | 1.30

## C#C/N=C/C=C/Oc1ccccc1

- 1: N3-C4-C5-C6 -179°; C5-C6-O7-C8 -1°; C6-O7-C8-C9 94° | 0.00
- 2: N3-C4-C5-C6 180°; C5-C6-O7-C8 -164°; C6-O7-C8-C9 36° | 0.05
- 3: N3-C4-C5-C6 -1°; C5-C6-O7-C8 165°; C6-O7-C8-C9 147° | 1.88
- 4: N3-C4-C5-C6 0°; C5-C6-O7-C8 -1°; C6-O7-C8-C9 90° | 2.15

## C#C/N=C/C=C\Oc1ccccc1

- 1: N3-C4-C5-C6 -179°; C5-C6-O7-C8 -157°; C6-O7-C8-C9 -148° | 0.00
- 2: N3-C4-C5-C6 2°; C5-C6-O7-C8 167°; C6-O7-C8-C9 -37° | 4.02